Computed deprotonation enthalpies of FC(F)c1nn[nH]n1 (gas phase, 298.15 K, from a machine-learned potential, ±0.5 kcal/mol)

ion formed: atom | deprotonation enthalpy (kcal/mol)
FC(F)c1nn[n-]n1: N | 321.2